## Conformers (calculated, isolated molecules, atoms numbered as in the SMILES, hydrogens last, ±0.004 eV)

### CC(C)[C@@]12CCCCC[C@]13OCC[C@H]3CCCN2

conformer: shape, energy above the lowest (eV)
- 1: C1-C2-C4-C5 60°, 0.000
- 2: C1-C2-C4-C5 -171°, 0.097
- 3: C1-C2-C4-C5 79°, 0.183
- 4: C1-C2-C4-C5 -55°, 0.249

### CCCOC(=S)CCCl

- 1: C1-C2-C3-O4 -64°; C2-C3-O4-C5 171°; C3-O4-C5-S6 2°; O4-C5-C7-C8 110°; C5-C7-C8-Cl9 -63°, 0.000
- 2: C1-C2-C3-O4 -180°; C2-C3-O4-C5 179°; C3-O4-C5-S6 1°; O4-C5-C7-C8 122°; C5-C7-C8-Cl9 -65°, 0.011
- 3: C1-C2-C3-O4 -64°; C2-C3-O4-C5 174°; C3-O4-C5-S6 3°; O4-C5-C7-C8 42°; C5-C7-C8-Cl9 60°, 0.012
- 4: C1-C2-C3-O4 63°; C2-C3-O4-C5 -180°; C3-O4-C5-S6 0°; O4-C5-C7-C8 79°; C5-C7-C8-Cl9 -179°, 0.026
- 5: C1-C2-C3-O4 179°; C2-C3-O4-C5 180°; C3-O4-C5-S6 0°; O4-C5-C7-C8 79°; C5-C7-C8-Cl9 -177°, 0.032